# Computed reaction enthalpies from bond strengths (gas phase, 298.15 K, bond dissociation enthalpies in kJ/mol, machine-learned potential, ±2 kJ/mol)

N#CCSC(=O)CCC(=O)O + F -> O=C(O)CCF + N#CCSC=O: ΔH 86.7 kJ/mol
  broken: C-C in N#CCSC(=O)CCC(=O)O 359.3, F-H in F 570.3
  formed: C-F in O=C(O)CCF 469.0, C-H in N#CCSC=O 373.9